Calculated conformers of N#CCC(=O)N[C@H](N)[C@H]1OCC[C@@H](O)S1 (isolated molecules, atoms numbered as in the SMILES, hydrogens last, from a machine-learned potential, ±0.4 kJ/mol):

conformer,shape,energy above the lowest (kJ/mol)
1,C2-C3-C4-O5 -176°; C3-C4-N6-C7 -177°; C4-N6-C7-N8 -67°; N6-C7-N8-H20 -59°; N6-C7-C9-O10 -59°; C7 on C9 equatorial; O14 on C13 equatorial,0.00
2,C2-C3-C4-O5 -179°; C3-C4-N6-C7 176°; C4-N6-C7-N8 -165°; N6-C7-N8-H20 150°; N6-C7-C9-O10 69°; C7 on C9 equatorial; O14 on C13 equatorial,5.10
3,C2-C3-C4-O5 -121°; C3-C4-N6-C7 -160°; C4-N6-C7-N8 -75°; N6-C7-N8-H20 68°; N6-C7-C9-O10 -166°; C7 on C9 axial; O14 on C13 axial; hydrogen bond O14-H···N1 2.20 Å,5.78
4,C2-C3-C4-O5 -131°; C3-C4-N6-C7 -158°; C4-N6-C7-N8 -125°; N6-C7-N8-H20 -55°; N6-C7-C9-O10 -53°; hydrogen bond O14-H···N1 2.16 Å,8.50
5,C2-C3-C4-O5 -139°; C3-C4-N6-C7 176°; C4-N6-C7-N8 -89°; N6-C7-N8-H20 163°; N6-C7-C9-O10 -68°; C7 on C9 axial; O14 on C13 axial; hydrogen bond N6-H···O14 1.90 Å; hydrogen bond O14-H···N1 2.20 Å,8.87